Isomers of C9H11N, calculated (isolated molecules, 298.15 K, from a machine-learned potential, ±0.2 kcal/mol)

isomer: relative enthalpy (kcal/mol)
C=CC/N=C/C=C/C#CC: 0.0
C=CC/N=C/C=C\C#CC: 0.1
C=CC/N=C\C=C\C#CC: 3.2
C=CC/N=C\C=C/C#CC: 3.7